A distorted molecule, calculated forces (eV/Å, ±0.009) and positions (Å). Atoms in the order of the SMILES, hydrogens last

O=C(O)[C@@H]1O[C@@H]1c1ccncc1

Energy above the relaxed shape: 1.124 eV

atom,Fx (eV/Å),Fy (eV/Å),Fz (eV/Å),x (Å),y (Å),z (Å)
O1,-0.017,-0.021,0.011,-1.808,1.202,-2.385
C2,0.040,0.017,-0.048,-1.443,0.159,-1.910
O3,-0.003,0.001,0.016,-2.179,-0.591,-1.082
C4,-0.027,0.030,0.221,-0.094,-0.412,-2.208
O5,0.058,-0.137,-0.441,0.278,-1.663,-1.656
C6,-1.173,-0.590,1.852,0.943,-0.510,-1.160
C7,8.216,8.470,-9.226,0.617,-0.222,0.358
C8,-1.518,-1.738,1.378,1.265,1.045,0.757
C9,0.653,0.511,-1.060,1.034,1.378,2.085
N10,-0.688,-1.076,0.127,0.313,0.629,2.923
C11,-0.041,0.680,1.419,-0.206,-0.498,2.429
C12,-5.258,-5.852,5.468,-0.044,-0.919,1.114
H13,-0.008,0.006,-0.003,-3.005,-0.108,-0.945
H14,0.009,0.010,-0.014,0.223,-0.226,-3.226
H15,0.019,0.086,0.320,1.967,-0.404,-1.503
H16,-0.134,-0.318,-0.221,1.865,1.691,0.130
H17,-0.003,0.037,0.074,1.450,2.288,2.497
H18,0.015,0.043,0.024,-0.782,-1.098,3.122
H19,-0.141,-0.158,0.104,-0.491,-1.834,0.762